# Conformers of CC(=O)N[C@@H]1COC(=O)[C@H]1S, computed (isolated molecules, atoms numbered as in the SMILES, hydrogens last, machine-learned potential, ±0.004 eV)

conformer,shape,relative energy (eV)
1,C1-C2-N4-C5 -177°; C2-N4-C5-C6 -74°; C8-C10-S11-H20 -48°,0.000
2,C1-C2-N4-C5 175°; C2-N4-C5-C6 63°; C8-C10-S11-H20 -28°,0.005
3,C1-C2-N4-C5 -171°; C2-N4-C5-C6 -63°; C8-C10-S11-H20 -38°,0.010
4,C1-C2-N4-C5 -177°; C2-N4-C5-C6 -175°; C8-C10-S11-H20 178°,0.022
5,C1-C2-N4-C5 -176°; C2-N4-C5-C6 -176°; C8-C10-S11-H20 39°,0.053